Conformers (calculated, isolated molecules, atoms numbered as in the SMILES, hydrogens last, ±0.1 kcal/mol)

**NC(=O)[C@@]12CCCC[C@@]1([C@@H](Br)Oc1cccnn1)OCC2**

conformer	shape	relative energy (kcal/mol)
1	H22-N1-C2-O3 -8°; N1-C2-C4-C5 -162°; C8-C9-C10-Br11 63°; C9-C10-O12-C13 153°; C10-O12-C13-C14 169°; C2 on C4 axial; C21 on C4 equatorial; C10 on C9 axial; O19 on C9 equatorial; hydrogen bond N1-H···O19 2.01 Å	0.00
2	H22-N1-C2-O3 -3°; N1-C2-C4-C5 -160°; C8-C9-C10-Br11 71°; C9-C10-O12-C13 151°; C10-O12-C13-C14 170°; hydrogen bond N1-H···O19 2.00 Å	2.50
3	H22-N1-C2-O3 176°; N1-C2-C4-C5 -150°; C8-C9-C10-Br11 -66°; C9-C10-O12-C13 126°; C10-O12-C13-C14 174°; C2 on C4 axial; C21 on C4 equatorial; C10 on C9 axial; O19 on C9 equatorial; hydrogen bond N1-H···O19 1.96 Å	4.59
4	H22-N1-C2-O3 -8°; N1-C2-C4-C5 41°; C8-C9-C10-Br11 61°; C9-C10-O12-C13 154°; C10-O12-C13-C14 159°; C2 on C4 axial; C21 on C4 equatorial; C10 on C9 axial; O19 on C9 equatorial	5.92

**NC(=O)[C@@]12CCCC[C@@]1([C@H](Br)Oc1cccnn1)OCC2**

conformer	shape	relative energy (kcal/mol)
1	H22-N1-C2-O3 -2°; N1-C2-C4-C5 -154°; C8-C9-C10-Br11 64°; C9-C10-O12-C13 -144°; C10-O12-C13-C14 -165°; C2 on C4 axial; C21 on C4 equatorial; C10 on C9 axial; O19 on C9 equatorial; hydrogen bond N1-H···O19 1.95 Å	0.00
2	H22-N1-C2-O3 179°; N1-C2-C4-C5 -152°; C8-C9-C10-Br11 63°; C9-C10-O12-C13 -154°; C10-O12-C13-C14 -16°; C2 on C4 axial; C21 on C4 equatorial; C10 on C9 axial; O19 on C9 equatorial; hydrogen bond N1-H···O19 1.97 Å	4.17
3	H22-N1-C2-O3 -9°; N1-C2-C4-C5 57°; C8-C9-C10-Br11 65°; C9-C10-O12-C13 -140°; C10-O12-C13-C14 -155°; C2 on C4 axial; C21 on C4 equatorial; C10 on C9 axial; O19 on C9 equatorial	5.84
4	H22-N1-C2-O3 177°; N1-C2-C4-C5 -152°; C8-C9-C10-Br11 -53°; C9-C10-O12-C13 -146°; C10-O12-C13-C14 -171°; hydrogen bond N1-H···O19 2.01 Å	5.90